Proton affinities, calculated (isolated molecules, 298.15 K, ±0.6 kcal/mol):

CC(=O)Nc1ccc2c(C(N)=O)c[nH]c2c1:

ion formed: atom; proton affinity (kcal/mol)
CC(=O)Nc1ccc2c(C(N)=[OH+])c[nH]c2c1: O; 222.5
CC(=[OH+])Nc1ccc2c(C(N)=O)c[nH]c2c1: O; 218.6

CC(=O)Nc1ccc2c(C=O)c[nH]c2c1:

CC(=O)Nc1ccc2c(C=[OH+])c[nH]c2c1: O; 218.5
CC(=[OH+])Nc1ccc2c(C=O)c[nH]c2c1: O; 215.8

CC(=O)Nc1ccc2c(CN)c[nH]c2c1:

CC(=O)Nc1ccc2c(C[NH3+])c[nH]c2c1: N; 226.6
CC(=[OH+])Nc1ccc2c(CN)c[nH]c2c1: O; 221.6

CC(=O)Nc1ccc2c(N(C)C)c[nH]c2c1:

CC(=O)Nc1ccc2c([NH+](C)C)c[nH]c2c1: N; 229.9
CC(=[OH+])Nc1ccc2c(N(C)C)c[nH]c2c1: O; 221.3

CC(=O)Nc1ccc2c(NC(C)=O)c[nH]c2c1:

CC(=O)Nc1ccc2c(NC(C)=[OH+])c[nH]c2c1: O; 220.8
CC(=O)Nc1c[nH]c2cc(NC(C)=[OH+])ccc12: O; 219.3

CC(=O)Nc1ccc2c(OC(C)=O)c[nH]c2c1:

CC(=O)Oc1c[nH]c2cc(NC(C)=[OH+])ccc12: O; 219.2
CC(=O)Nc1ccc2c(OC(C)=[OH+])c[nH]c2c1: O; 205.3
CC(=O)Nc1ccc2c([OH+]C(C)=O)c[nH]c2c1: O; 186.0